**Calculated enthalpies of isomers of C13H15F3N2O3 (gas phase, 298.15 K, machine-learned potential, ±4 kJ/mol)**

| isomer | relative enthalpy (kJ/mol) |
| --- | --- |
| C[C@H](CN)c1ccc(OC(=O)[C@@]2(C(F)(F)F)C[C@H]2O)cn1 | 0.0 |
| O=C(c1cnno1)[C@H]1CC[C@H]2C[C@H](OC(F)(F)F)C[C@@H]2C1 | 70.3 |